Geometry and vibrations (calculated, gas phase, Å, at the energy minimum):

N#Cc1cc(Cc2ccccc2)no1, C11H8N2O:

Vibrational wavenumbers, cm⁻¹: 20, 27, 48, 127, 139, 214, 273, 318, 346, 410, 462, 471, 536, 550, 582, 627, 664, 682, 709, 730, 793, 824, 844, 861, 922, 939, 949, 990, 1008, 1009, 1019, 1026, 1050, 1102, 1141, 1174, 1196, 1201, 1227, 1280, 1318, 1344, 1367, 1453, 1480, 1491, 1509, 1534, 1628, 1635, 1654, 2294, 3057, 3109, 3172, 3172, 3189, 3199, 3210, 3282
Zero-point energy: 103.8 kcal/mol
Entropy at 298.15 K (vibrations below 60 cm^-1 counted as 60): 445.5 J/(mol K)
Rotational constants (GHz): 1.534, 0.351, 0.329

22
N#Cc1cc(Cc2ccccc2)no1 C11H8N2O
C 0.754 -0.743 -0.482
H -0.532 -3.862 -0.848
C -0.438 1.195 1.744
C -0.706 2.502 1.973
C 0.271 -0.177 -1.663
N -2.669 3.640 3.198
H -1.021 0.340 2.032
H 2.455 0.497 -0.024
C 1.574 0.090 0.473
C -0.493 -0.931 -2.544
H 0.494 0.858 -1.888
C 0.457 -2.073 -0.198
N 1.191 2.468 0.836
C 0.786 1.236 1.019
O 0.249 3.290 1.443
H 1.919 -0.532 1.299
C -0.310 -2.830 -1.080
C -1.782 3.143 2.646
H -1.380 -2.848 -2.939
H -0.859 -0.483 -3.457
C -0.786 -2.261 -2.254
H 0.829 -2.520 0.714

Cc1ccnc(P(C)C)c1, C8H12NP:

Vibrational wavenumbers, cm⁻¹: 28, 30, 109, 160, 196, 207, 209, 238, 254, 289, 382, 424, 440, 522, 552, 692, 726, 728, 755, 830, 842, 876, 887, 918, 921, 976, 990, 1006, 1015, 1064, 1116, 1148, 1246, 1269, 1307, 1310, 1323, 1410, 1418, 1461, 1473, 1473, 1485, 1494, 1497, 1498, 1602, 1640, 3032, 3033, 3044, 3113, 3124, 3125, 3130, 3131, 3135, 3165, 3178, 3189
Zero-point energy: 114.1 kcal/mol
Entropy at 298.15 K (vibrations below 60 cm^-1 counted as 60): 435.0 J/(mol K)
Rotational constants (GHz): 2.343, 0.691, 0.621

22
Cc1ccnc(P(C)C)c1 C8H12NP
C 0.195 -2.114 -0.137
P -1.381 1.676 0.088
C -0.631 2.732 -1.213
H 2.290 -2.613 -0.100
C -0.301 -3.522 -0.283
H -1.099 3.716 -1.178
H 0.380 2.641 1.481
C 1.553 -1.823 -0.074
C -0.684 -1.033 -0.086
C -0.700 2.531 1.564
H -1.754 -1.192 -0.124
H -1.275 -3.646 0.187
H -0.406 -3.777 -1.337
H -0.939 1.963 2.461
N 1.121 0.537 0.072
H -0.822 2.300 -2.194
C -0.193 0.266 0.017
H 0.443 2.829 -1.061
H 0.394 -4.230 0.163
H -1.166 3.513 1.647
C 1.960 -0.497 0.028
H 3.015 -0.255 0.078

Cc1ccc(C#N)c(CSc2ccc(C(F)(F)F)[nH]2)c1NO, C14H12F3N3OS:

Vibrational wavenumbers, cm⁻¹: 17, 24, 41, 50, 64, 96, 106, 126, 134, 153, 169, 182, 224, 253, 264, 281, 316, 323, 340, 354, 370, 405, 418, 428, 448, 459, 509, 521, 540, 550, 554, 596, 600, 630, 632, 652, 662, 696, 717, 747, 748, 776, 807, 818, 834, 883, 896, 954, 958, 968, 975, 1017, 1033, 1057, 1060, 1085, 1115, 1157, 1184, 1195, 1200, 1220, 1237, 1272, 1280, 1284, 1293, 1326, 1358, 1416, 1417, 1420, 1460, 1477, 1480, 1496, 1500, 1502, 1512, 1544, 1613, 1620, 1650, 2275, 3027, 3090, 3095, 3137, 3152, 3191, 3216, 3259, 3272, 3558, 3563, 3707
Zero-point energy: 154.8 kcal/mol
Entropy at 298.15 K (vibrations below 60 cm^-1 counted as 60): 610.6 J/(mol K)
Rotational constants (GHz): 0.339, 0.229, 0.213

34
Cc1ccc(C#N)c(CSc2ccc(C(F)(F)F)[nH]2)c1NO C14H12F3N3OS
H 0.302 -0.876 2.842
H 2.933 1.449 1.121
H 2.717 -0.734 2.009
N 1.206 3.793 -2.024
C -0.375 -1.812 -1.739
H 0.567 -1.803 0.173
C 2.355 1.285 0.216
C 0.723 3.106 -1.226
H -2.961 -0.045 2.572
H -1.831 3.078 -0.665
C 1.249 -0.598 -2.694
C 0.104 2.256 -0.248
F -2.005 -2.344 -0.158
N 0.846 -0.565 2.050
C -1.575 -2.613 -1.407
F -1.349 -3.934 -1.443
H 2.625 2.045 -0.511
H 1.837 -0.032 -3.396
F -2.576 -2.360 -2.247
C -1.903 -0.290 2.545
H -1.514 -0.182 3.560
H -1.814 -1.339 2.258
C 0.205 0.517 1.402
H -0.573 -1.222 -3.835
C -1.186 0.612 1.580
S 2.957 -0.328 -0.432
C -1.275 2.362 -0.080
C 1.595 -0.846 -1.380
C -0.004 -1.212 -2.922
O 2.119 -0.257 2.599
H -2.975 1.609 0.975
C 0.879 1.342 0.487
C -1.906 1.539 0.835
N 0.603 -1.603 -0.817

C[Si](C)(C)N[C@@](O)(Br)c1nc(/C=C(\C(N)=O)c2cc[nH]c2)ns1, C13H18BrN5O2SSi:

Vibrational wavenumbers, cm⁻¹: 17, 20, 25, 38, 46, 54, 69, 73, 86, 104, 122, 140, 140, 148, 153, 163, 169, 176, 194, 222, 230, 255, 259, 286, 294, 302, 335, 340, 358, 366, 379, 410, 458, 493, 505, 538, 575, 584, 612, 627, 637, 638, 649, 673, 682, 701, 702, 705, 716, 737, 749, 753, 779, 795, 819, 822, 831, 854, 862, 869, 878, 888, 901, 903, 908, 1006, 1018, 1058, 1096, 1104, 1117, 1160, 1196, 1248, 1262, 1291, 1292, 1294, 1298, 1320, 1354, 1390, 1400, 1428, 1438, 1452, 1460, 1462, 1463, 1464, 1472, 1476, 1479, 1539, 1544, 1593, 1625, 1665, 1756, 3027, 3030, 3031, 3109, 3111, 3112, 3114, 3126, 3134, 3198, 3252, 3273, 3278, 3525, 3584, 3691, 3694, 3718
Zero-point energy: 193.1 kcal/mol
Entropy at 298.15 K (vibrations below 60 cm^-1 counted as 60): 732.7 J/(mol K)
Rotational constants (GHz): 0.471, 0.084, 0.080

41
C[Si](C)(C)N[C@@](O)(Br)c1nc(/C=C(\C(N)=O)c2cc[nH]c2)ns1 C13H18BrN5O2SSi
H -4.813 -3.889 0.611
C -4.227 -1.969 3.157
H 4.903 3.595 -0.653
C 4.594 3.503 -1.680
C 2.426 2.106 -1.416
H -3.315 -5.078 3.157
H -0.749 -2.549 1.970
H -4.646 -1.088 2.673
N 0.603 0.348 0.128
H -1.801 -5.017 2.260
H -0.678 -1.036 -1.043
C 1.197 1.729 -2.208
H 0.070 3.044 -1.117
H -4.185 -2.408 -0.117
H 4.790 3.966 -4.820
O -1.185 -1.640 -0.479
N -1.577 -1.994 1.787
N 0.110 2.508 -1.965
H -1.945 -4.196 3.820
H 6.149 4.617 -2.815
C 5.247 4.036 -2.757
Br -2.791 0.294 0.722
H -0.761 2.205 -2.365
O 1.221 0.873 -3.070
C -1.289 -1.067 0.766
C 3.432 2.990 -3.547
S 0.571 0.053 2.621
Si -3.070 -2.896 2.034
N 4.533 3.717 -3.884
C 3.432 2.832 -2.175
C 2.580 1.802 -0.111
C -3.906 -3.310 0.426
C -2.472 -4.437 2.895
C 1.642 1.041 0.696
H 3.474 2.117 0.409
N 1.781 0.986 2.011
H -3.248 -3.896 -0.216
H 2.751 2.609 -4.287
C -0.078 -0.235 1.071
H -5.054 -2.619 3.450
H -3.714 -1.646 4.063

OC[C@@H](CF)CC(F)(F)F, C5H8F4O:

Vibrational wavenumbers, cm⁻¹: 28, 73, 116, 133, 175, 226, 246, 316, 367, 418, 443, 471, 541, 555, 641, 736, 839, 865, 910, 948, 986, 1009, 1060, 1116, 1135, 1181, 1192, 1229, 1265, 1290, 1300, 1331, 1388, 1398, 1424, 1437, 1445, 1482, 1514, 1529, 3011, 3042, 3076, 3086, 3098, 3138, 3147, 3832
Zero-point energy: 86.0 kcal/mol
Entropy at 298.15 K (vibrations below 60 cm^-1 counted as 60): 417.4 J/(mol K)
Rotational constants (GHz): 2.059, 0.785, 0.699

18
OC[C@@H](CF)CC(F)(F)F C5H8F4O
F 1.727 0.992 2.626
H 1.254 1.036 0.099
F 1.015 -0.489 -1.979
H -0.167 1.534 0.993
H -0.975 -0.967 0.605
H -2.017 -0.271 -1.553
O -0.951 1.508 -1.653
H -0.277 1.150 -2.236
H -0.259 -1.958 -1.479
C 0.994 0.091 1.966
C 0.385 -1.237 -0.976
F 1.786 -0.970 1.739
C -1.486 0.435 -0.906
C 0.426 0.668 0.701
F 0.030 -0.322 2.802
C -0.434 -0.319 -0.091
H -2.215 0.879 -0.229
H 1.165 -1.759 -0.429

C#Cc1ccc(/C=N/[C@@]2(Cl)COCO[C@@H]2CN)nc1, C13H14ClN3O2:

Vibrational wavenumbers, cm⁻¹: 24, 32, 54, 63, 104, 115, 143, 145, 161, 184, 202, 227, 252, 270, 290, 324, 334, 407, 408, 440, 446, 467, 481, 500, 524, 549, 572, 623, 633, 637, 653, 670, 716, 772, 797, 846, 857, 876, 903, 961, 966, 979, 988, 997, 1041, 1043, 1046, 1085, 1099, 1107, 1123, 1150, 1178, 1191, 1204, 1222, 1238, 1250, 1269, 1293, 1309, 1336, 1338, 1349, 1375, 1389, 1396, 1415, 1440, 1453, 1493, 1509, 1516, 1520, 1596, 1635, 1656, 1716, 2168, 2967, 3007, 3017, 3031, 3082, 3095, 3134, 3160, 3180, 3192, 3211, 3461, 3511, 3596
Zero-point energy: 162.1 kcal/mol
Entropy at 298.15 K (vibrations below 60 cm^-1 counted as 60): 565.6 J/(mol K)
Rotational constants (GHz): 0.793, 0.143, 0.138

33
C#Cc1ccc(/C=N/[C@@]2(Cl)COCO[C@@H]2CN)nc1 C13H14ClN3O2
C 0.865 6.826 1.899
C -2.000 -1.765 -1.320
H -1.645 -2.002 -2.326
C 1.463 2.810 -0.809
C -1.061 -2.394 -0.320
H 0.864 -2.481 1.631
H -1.431 -2.183 0.691
C 0.384 -1.864 -0.351
H -1.964 -0.683 -1.188
C 0.885 0.434 -0.526
Cl 1.081 -2.106 -2.009
H -4.007 -1.802 -1.683
C 0.893 5.713 1.433
N 0.347 2.068 1.184
H 1.329 0.285 -1.512
C -0.290 -4.461 0.414
H -0.682 -4.243 1.418
H 2.265 -2.476 0.526
C 1.479 4.118 -0.351
C 0.892 1.817 -0.016
H -0.344 -5.520 0.191
H 1.914 4.913 -0.938
C 0.917 4.393 0.894
C 1.210 -2.719 0.619
C 0.365 3.320 1.614
H 1.888 2.555 -1.770
N 0.387 -0.527 0.135
H -3.401 -3.227 -1.194
O 1.059 -4.092 0.349
N -3.355 -2.228 -1.039
H 0.839 7.806 2.308
H -0.080 3.507 2.584
O -1.065 -3.793 -0.542